**Geometry (computed, gas phase, Å, at the energy minimum)**

28
C11H14ClNO
C 0.63 0.25 1.98
H 2.09 -2.67 -0.11
C -1.67 -1.15 -0.51
C -0.39 -1.86 -0.05
H 0.65 -0.70 2.50
H -1.69 -1.75 -2.63
H 2.83 -1.30 0.38
H -2.51 -1.78 -0.23
C 0.80 1.49 -0.07
Cl 0.28 4.12 2.90
N 1.96 -1.82 0.43
C -1.74 -0.89 -1.98
C 0.90 -1.05 -0.17
C 0.48 2.64 2.01
C 0.64 2.68 0.64
H 0.94 1.52 -1.14
C 0.79 0.27 0.59
O 1.23 -0.83 -1.54
H -0.51 -2.15 1.00
H -0.25 -2.78 -0.62
H 0.44 -0.51 -1.99
C -1.84 0.33 -2.53
H 0.36 1.42 3.77
H -1.88 1.22 -1.91
C 0.48 1.43 2.70
H -1.90 0.46 -3.60
H -1.78 -0.21 0.04
H 0.65 3.63 0.13

Structure: C=CCC[C@@](N)(O)c1ccc(Cl)cc1